Conformers of COC(=O)CC(=O)OC(F)(F)F, computed (isolated molecules, atoms numbered as in the SMILES, hydrogens last, from a machine-learned potential, ±0.4 kJ/mol)

conformer	shape	energy above the lowest (kJ/mol)
1	C1-O2-C3-O4 0°; O2-C3-C5-C6 175°; C3-C5-C6-O7 106°; C5-C6-O8-C9 178°; C6-O8-C9-F10 -178°	0.00
2	C1-O2-C3-O4 -1°; O2-C3-C5-C6 -38°; C3-C5-C6-O7 120°; C5-C6-O8-C9 178°; C6-O8-C9-F10 63°	0.11
3	C1-O2-C3-O4 4°; O2-C3-C5-C6 79°; C3-C5-C6-O7 4°; C5-C6-O8-C9 -178°; C6-O8-C9-F10 179°	0.28